Torsional energies of C=Cc1cccc(CCl)c1, calculated (isolated molecules, the rest relaxed at each angle, atoms numbered as in the SMILES, hydrogens last, from a machine-learned potential, ±0.1 kcal/mol)

C1-C2-C3-C4 angle (degrees)  relative energy (kcal/mol)
-120                         1.9
-60                          2.0
0                            0.0
60                           2.0
120                          1.9
180                          0.0